# Proton affinity by substituent, calculated (isolated molecules, 298.15 K, from a machine-learned potential, ±0.02 eV)

substituent: molecule; product; proton affinity (eV)
trifluoromethyl: CS(=O)(=O)c1ccnc(C(F)(F)F)n1; CS(=O)(=O)c1ccnc(C(F)(F)F)[nH+]1; 8.590
bromo: CS(=O)(=O)c1ccnc(Br)n1; CS(=O)(=O)c1ccnc(Br)[nH+]1; 8.816
methylsulfonyl: CS(=O)(=O)c1ccnc(S(C)(=O)=O)n1; CS(=O)(=O)c1ccnc(S(C)(=O)=O)[nH+]1; 8.823
H: CS(=O)(=O)c1ccncn1; CS(=O)(=O)c1ccnc[nH+]1; 8.919
mercapto: CS(=O)(=O)c1ccnc(S)n1; CS(=O)(=O)c1ccnc(S)[nH+]1; 9.000
carbamoyl: CS(=O)(=O)c1ccnc(C(N)=O)n1; CS(=O)(=O)c1ccnc(C(N)=O)[nH+]1; 9.172
methoxy: COc1nccc(S(C)(=O)=O)n1; COc1nccc(S(C)(=O)=O)[nH+]1; 9.230
amino: CS(=O)(=O)c1ccnc(N)n1; CS(=O)(=O)c1ccnc(N)[nH+]1; 9.242
phenyl: CS(=O)(=O)c1ccnc(-c2ccccc2)n1; CS(=O)(=O)c1ccnc(-c2ccccc2)[nH+]1; 9.297
aminomethyl: CS(=O)(=O)c1ccnc(CN)n1; CS(=O)(=O)c1ccnc(CN)[nH+]1; 9.493
acetamido: CC(=O)Nc1nccc(S(C)(=O)=O)n1; CC(=O)Nc1nccc(S(C)(=O)=O)[nH+]1; 9.505
dimethylamino: CN(C)c1nccc(S(C)(=O)=O)n1; CN(C)c1nccc(S(C)(=O)=O)[nH+]1; 9.570